Enthalpies of homolysis, computed (gas phase, 298.15 K, some bonds left out, from a machine-learned potential, ±0.02 eV)

CSCC(C)CC1CC1

bond: radicals formed; enthalpy of homolysis (eV)
- C-H: CSCC(C)CC1[CH]C1 + hydrogen atom, [H]; 4.727
- C-H: CSCC(C)C[C]1CC1 + hydrogen atom, [H]; 4.580
- C-H: [CH2]C(CSC)CC1CC1 + hydrogen atom, [H]; 4.402
- C-C: [CH2]C(C)CSC + [CH]1CC1; 4.277
- C-H: CSCC(C)[CH]C1CC1 + hydrogen atom, [H]; 4.250
- C-H: CSC[C](C)CC1CC1 + hydrogen atom, [H]; 4.135
- C-H: [CH2]SCC(C)CC1CC1 + hydrogen atom, [H]; 4.051
- C-H: CS[CH]C(C)CC1CC1 + hydrogen atom, [H]; 4.039
- C-C: CSC[CH]CC1CC1 + methyl radical, [CH3]; 3.778
- C-C: C[CH]CSC + [CH2]C1CC1; 3.636
- C-C: [CH2]SC + C[CH]CC1CC1; 3.494
- C-S: C[S] + [CH2]C(C)CC1CC1; 3.186
- C-S: methyl radical, [CH3] + CC(C[S])CC1CC1; 3.150

C1CC2CC2SCN1

- C-H: [CH]1C2CCNCSC12 + hydrogen atom, [H]; 4.586
- C-H: C1C[C]2CC2SCN1 + hydrogen atom, [H]; 4.427
- C-H: C1CC2C[C]2SCN1 + hydrogen atom, [H]; 4.282
- C-H: [CH]1CNCSC2CC12 + hydrogen atom, [H]; 4.102
- N-H: C1CC2CC2SC[N]1 + hydrogen atom, [H]; 4.038
- C-H: [CH]1CC2CC2SCN1 + hydrogen atom, [H]; 3.975
- C-H: [CH]1NCCC2CC2S1 + hydrogen atom, [H]; 3.855

O=[N+]([O-])OCC(F)(F)F

- C-F: O=[N+]([O-])OC[C](F)F + fluorine atom, [F]; 5.476
- C-C: [CH2]O[N+](=O)[O-] + F[C](F)F; 4.099
- C-O: [O][N+](=O)[O-] + [CH2]C(F)(F)F; 3.424
- N-O: O=[N+][O-] + [O]CC(F)(F)F; 1.682